Conformers of COC(=O)C(=O)C(C)C, calculated (gas phase, atoms numbered as in the SMILES, hydrogens last, ±0.4 kJ/mol):

| conformer | shape | ΔE (kJ/mol) |
| --- | --- | --- |
| 1 | C1-O2-C3-O4 1°; O2-C3-C5-O6 15°; C3-C5-C7-C8 -165° | 0.0 |
| 2 | C1-O2-C3-O4 -1°; O2-C3-C5-O6 -141°; C3-C5-C7-C8 -177° | 5.9 |
| 3 | C1-O2-C3-O4 1°; O2-C3-C5-O6 33°; C3-C5-C7-C8 49° | 6.8 |
| 4 | C1-O2-C3-O4 -1°; O2-C3-C5-O6 -85°; C3-C5-C7-C8 68° | 8.6 |
| 5 | C1-O2-C3-O4 2°; O2-C3-C5-O6 101°; C3-C5-C7-C8 92° | 11.5 |